Computed forces (±0.009 eV/Å), one bond to hydrogen stretched or pressed. Atoms in the order of the SMILES, hydrogens last

molecule,bond,relaxed length (Å),length (Å),"force on H, away from its neighbour (eV/Å)",energy above the relaxed shape (eV)
O[C@H](Br)CCc1ccccc1,O1–H12,0.961,0.846,8.902,0.444
N#Cc1ccc([C@H]2C[C@H]2O)cc1,C4–H13,1.079,1.403,-4.812,1.047